Bonds broken and formed, computed (isolated molecules, 298.15 K, bond dissociation enthalpies in kJ/mol, ±2 kJ/mol):

CC(=O)c1cc(Br)[nH]n1 + chloromethane, CCl → methane, C + O=C(CCl)c1cc(Br)[nH]n1: ΔH 0.8 kJ/mol
  broken: H-C in CC(=O)c1cc(Br)[nH]n1 401.4, C-Cl in chloromethane, CCl 349.7
  formed: H-C in methane, C 438.0, C-Cl in O=C(CCl)c1cc(Br)[nH]n1 312.3